Computed conformers (gas phase, atoms numbered as in the SMILES, hydrogens last, machine-learned potential, ±0.4 kJ/mol)

C#C[C@@H](C=C)C[C@H](C=C)C(F)F:

| conformer | shape | ΔE (kJ/mol) |
| --- | --- | --- |
| 1 | C2-C3-C4-C5 -120°; C2-C3-C6-C7 174°; C3-C6-C7-C8 -66°; C6-C7-C8-C9 122°; C6-C7-C10-F11 59° | 0.0 |
| 2 | C2-C3-C4-C5 2°; C2-C3-C6-C7 56°; C3-C6-C7-C8 -171°; C6-C7-C8-C9 119°; C6-C7-C10-F11 52° | 4.2 |
| 3 | C2-C3-C4-C5 -124°; C2-C3-C6-C7 51°; C3-C6-C7-C8 177°; C6-C7-C8-C9 114°; C6-C7-C10-F11 177° | 5.3 |
| 4 | C2-C3-C4-C5 115°; C2-C3-C6-C7 165°; C3-C6-C7-C8 -70°; C6-C7-C8-C9 121°; C6-C7-C10-F11 57° | 5.8 |
| 5 | C2-C3-C4-C5 3°; C2-C3-C6-C7 53°; C3-C6-C7-C8 178°; C6-C7-C8-C9 1°; C6-C7-C10-F11 178° | 6.0 |

C#C[C@@H](C=C)C[C@@H](C=C)C(N)=O:

| conformer | shape | ΔE (kJ/mol) |
| --- | --- | --- |
| 1 | C2-C3-C4-C5 -124°; C2-C3-C6-C7 59°; C3-C6-C7-C8 63°; C6-C7-C8-C9 -112°; C6-C7-C10-N11 118° | 0.0 |
| 2 | C2-C3-C4-C5 125°; C2-C3-C6-C7 57°; C3-C6-C7-C8 61°; C6-C7-C8-C9 -119°; C6-C7-C10-N11 -169° | 0.3 |
| 3 | C2-C3-C4-C5 2°; C2-C3-C6-C7 55°; C3-C6-C7-C8 53°; C6-C7-C8-C9 100°; C6-C7-C10-N11 144° | 3.7 |
| 4 | C2-C3-C4-C5 1°; C2-C3-C6-C7 -65°; C3-C6-C7-C8 161°; C6-C7-C8-C9 12°; C6-C7-C10-N11 147° | 4.2 |
| 5 | C2-C3-C4-C5 -124°; C2-C3-C6-C7 179°; C3-C6-C7-C8 177°; C6-C7-C8-C9 5°; C6-C7-C10-N11 149° | 5.4 |

C#C[C@@H](C=C)CC(C=C)C=C:

| conformer | shape | ΔE (kJ/mol) |
| --- | --- | --- |
| 1 | C2-C3-C4-C5 4°; C2-C3-C6-C7 61°; C3-C6-C7-C8 63°; C6-C7-C8-C9 -116°; C6-C7-C10-C11 -132° | 0.0 |
| 2 | C2-C3-C4-C5 -120°; C2-C3-C6-C7 174°; C3-C6-C7-C8 -63°; C6-C7-C8-C9 121°; C6-C7-C10-C11 6° | 2.9 |
| 3 | C2-C3-C4-C5 3°; C2-C3-C6-C7 56°; C3-C6-C7-C8 -179°; C6-C7-C8-C9 -3°; C6-C7-C10-C11 104° | 5.1 |
| 4 | C2-C3-C4-C5 4°; C2-C3-C6-C7 64°; C3-C6-C7-C8 69°; C6-C7-C8-C9 16°; C6-C7-C10-C11 119° | 5.1 |
| 5 | C2-C3-C4-C5 125°; C2-C3-C6-C7 61°; C3-C6-C7-C8 -170°; C6-C7-C8-C9 119°; C6-C7-C10-C11 16° | 9.3 |